# Calculated bonds broken and formed (gas phase, 298.15 K, bond dissociation enthalpies in kJ/mol, machine-learned potential, ±3 kJ/mol)

OCCc1ccn[nH]1 + CCl → Cc1ccn[nH]1 + OCCCl; broken C-C in OCCc1ccn[nH]1 472.4, C-Cl in CCl 349.7; formed C-C in Cc1ccn[nH]1 465.3, C-Cl in OCCCl 360.0; ΔH 822.1 - 825.3 = -3.2 kJ/mol

COC(=O)COC(=O)c1cccc(C(=O)OC)c1 + Cl → COC(=O)CCl + COC(=O)c1cccc(C(=O)O)c1; broken C-O in COC(=O)COC(=O)c1cccc(C(=O)OC)c1 348.7, Cl-H in Cl 431.1; formed C-Cl in COC(=O)CCl 318.9, O-H in COC(=O)c1cccc(C(=O)O)c1 459.4; ΔH 779.8 - 778.3 = 1.5 kJ/mol

CS(=O)(=O)c1ncnnc1S(=O)(=O)c1nccn1B(O)O + ClCl → Cl + CS(=O)(=O)c1ncnnc1S(=O)(=O)c1nc(Cl)cn1B(O)O; broken H-C in CS(=O)(=O)c1ncnnc1S(=O)(=O)c1nccn1B(O)O 496.7, Cl-Cl in ClCl 242.0; formed H-Cl in Cl 431.1, C-Cl in CS(=O)(=O)c1ncnnc1S(=O)(=O)c1nc(Cl)cn1B(O)O 431.6; ΔH 738.7 - 862.7 = -124.0 kJ/mol